# Deprotonation enthalpies (calculated, gas phase, 298.15 K, machine-learned potential, ±0.019 eV)

## SCCBr

| ion formed | atom | deprotonation enthalpy (eV) |
| --- | --- | --- |
| [S-]CCBr | S | 14.850 |

## SCCCCl

| ion formed | atom | deprotonation enthalpy (eV) |
| --- | --- | --- |
| [S-]CCCCl | S | 15.087 |

## SCCc1ccccc1

| ion formed | atom | deprotonation enthalpy (eV) |
| --- | --- | --- |
| [S-]CCc1ccccc1 | S | 15.260 |

## C#CCC(CF)=NC

| ion formed | atom | deprotonation enthalpy (eV) |
| --- | --- | --- |
| [C-]#CCC(CF)=NC | C | 16.112 |